# Conformers (calculated, gas phase, atoms numbered as in the SMILES, hydrogens last, machine-learned potential, ±0.4 kJ/mol)

## CC(=O)N[C@H]1C[C@H](C=O)C[C@H]1O

conformer: shape, ΔE (kJ/mol)
1: C1-C2-N4-C5 175°; C2-N4-C5-C6 -64°; C6-C7-C8-O9 -6°; C10-C11-O12-H25 58°; hydrogen bond O12-H···O3 1.98 Å, 0.0
2: C1-C2-N4-C5 -175°; C2-N4-C5-C6 82°; C6-C7-C8-O9 -118°; C10-C11-O12-H25 -67°, 0.6
3: C1-C2-N4-C5 -172°; C2-N4-C5-C6 165°; C6-C7-C8-O9 4°; C10-C11-O12-H25 170°, 2.7
4: C1-C2-N4-C5 174°; C2-N4-C5-C6 -60°; C6-C7-C8-O9 -104°; C10-C11-O12-H25 140°; hydrogen bond O12-H···O3 1.77 Å, 4.1
5: C1-C2-N4-C5 180°; C2-N4-C5-C6 -63°; C6-C7-C8-O9 -108°; C10-C11-O12-H25 58°; hydrogen bond O12-H···O3 1.99 Å, 4.2

## CC(=O)N[C@H]1C[C@H](C=O)C[C@@H]1O

1: C1-C2-N4-C5 -174°; C2-N4-C5-C6 178°; C6-C7-C8-O9 12°; C10-C11-O12-H25 -172°; hydrogen bond O12-H···O3 1.96 Å, 0.0
2: C1-C2-N4-C5 -176°; C2-N4-C5-C6 177°; C6-C7-C8-O9 12°; C10-C11-O12-H25 -173°; hydrogen bond O12-H···O3 2.01 Å, 0.0
3: C1-C2-N4-C5 -178°; C2-N4-C5-C6 179°; C6-C7-C8-O9 90°; C10-C11-O12-H25 -175°; hydrogen bond O12-H···O3 2.03 Å, 7.3
4: C1-C2-N4-C5 -173°; C2-N4-C5-C6 -178°; C6-C7-C8-O9 -118°; C10-C11-O12-H25 -161°; hydrogen bond O12-H···O3 1.83 Å, 8.0

## CC(=O)N[C@H]1C[C@@H](C=O)C[C@@H]1O

1: C1-C2-N4-C5 176°; C2-N4-C5-C6 180°; C6-C7-C8-O9 1°; C10-C11-O12-H25 -176°; hydrogen bond O12-H···O3 2.08 Å, 0.0
2: C1-C2-N4-C5 174°; C2-N4-C5-C6 -179°; C6-C7-C8-O9 1°; C10-C11-O12-H25 -176°; hydrogen bond O12-H···O3 2.07 Å, 0.1
3: C1-C2-N4-C5 -176°; C2-N4-C5-C6 177°; C6-C7-C8-O9 4°; C10-C11-O12-H25 -173°; hydrogen bond O12-H···O3 2.01 Å, 8.0

## CC(=O)N[C@H]1C[C@H](C=O)N1C(N)=O

1: C1-C2-N4-C5 178°; C2-N4-C5-C6 167°; C6-C7-C8-O9 -31°; C7-N10-C11-N12 -158°; N10-C11-N12-H23 13°; hydrogen bond N12-H···O3 1.92 Å, 0.0
2: C1-C2-N4-C5 -160°; C2-N4-C5-C6 -55°; C6-C7-C8-O9 -128°; C7-N10-C11-N12 -31°; N10-C11-N12-H23 -169°; hydrogen bond N12-H···O9 2.17 Å, 4.2
3: C1-C2-N4-C5 168°; C2-N4-C5-C6 71°; C6-C7-C8-O9 -126°; C7-N10-C11-N12 -38°; N10-C11-N12-H23 -170°; hydrogen bond N4-H···O13 2.11 Å; hydrogen bond N12-H···O9 2.12 Å, 6.0

## CC(=O)N[C@H]1C[C@](CC(F)F)(NN)CS[C@](CO)([C@H](C)CCl)C1

1: C1-C2-N4-C5 -178°; C2-N4-C5-C6 170°; C6-C7-C8-C9 -42°; C7-C8-C9-F10 -47°; C6-C7-N12-N13 -175°, 0.0
2: C1-C2-N4-C5 -177°; C2-N4-C5-C6 78°; C6-C7-C8-C9 -48°; C7-C8-C9-F10 -171°; C6-C7-N12-N13 51°; hydrogen bond N13-H···O3 2.13 Å, 2.6
3: C1-C2-N4-C5 178°; C2-N4-C5-C6 70°; C6-C7-C8-C9 -171°; C7-C8-C9-F10 -68°; C6-C7-N12-N13 -59°; hydrogen bond N4-H···O18 1.83 Å, 7.7
4: C1-C2-N4-C5 -174°; C2-N4-C5-C6 89°; C6-C7-C8-C9 -68°; C7-C8-C9-F10 -70°; C6-C7-N12-N13 -174°, 13.2
5: C1-C2-N4-C5 175°; C2-N4-C5-C6 69°; C6-C7-C8-C9 -62°; C7-C8-C9-F10 -87°; C6-C7-N12-N13 -175°; hydrogen bond N4-H···O18 1.86 Å, 16.0

## CC(=O)N[C@H]1C[C@](CC(F)F)(NN)CS[C@@](CO)([C@H](C)CCl)C1

1: C1-C2-N4-C5 -180°; C2-N4-C5-C6 163°; C6-C7-C8-C9 -53°; C7-C8-C9-F10 -180°; C6-C7-N12-N13 175°; hydrogen bond O18-H···O3 1.93 Å, 0.0
2: C1-C2-N4-C5 180°; C2-N4-C5-C6 168°; C6-C7-C8-C9 79°; C7-C8-C9-F10 -61°; C6-C7-N12-N13 -178°; hydrogen bond O18-H···O3 1.92 Å, 1.4
3: C1-C2-N4-C5 -178°; C2-N4-C5-C6 164°; C6-C7-C8-C9 -69°; C7-C8-C9-F10 -91°; C6-C7-N12-N13 -177°; hydrogen bond O18-H···O3 1.85 Å, 2.4
4: C1-C2-N4-C5 -176°; C2-N4-C5-C6 75°; C6-C7-C8-C9 64°; C7-C8-C9-F10 -169°; C6-C7-N12-N13 47°, 21.0
5: C1-C2-N4-C5 -178°; C2-N4-C5-C6 147°; C6-C7-C8-C9 -54°; C7-C8-C9-F10 -163°; C6-C7-N12-N13 -179°; hydrogen bond O18-H···O3 1.81 Å, 23.4